# Computed acidities (gas phase, 298.15 K, ±2 kJ/mol)

## N#CC(=O)CCC(=O)c1cccs1

ion formed,atom,deprotonation enthalpy (kJ/mol)
N#CC(=O)[CH-]CC(=O)c1cccs1,C,1400
N#CC(=O)C[CH-]C(=O)c1cccs1,C,1437

## N#CCC(=O)CCC(=O)CCl

ion formed,atom,deprotonation enthalpy (kJ/mol)
N#C[CH-]C(=O)CCC(=O)CCl,C,1374
N#CCC(=O)C[CH-]C(=O)CCl,C,1416
N#CCC(=O)[CH-]CC(=O)CCl,C,1419
N#CCC(=O)CCC(=O)[CH-]Cl,C,1435

## N#CCC(=O)CCC(=O)CN

ion formed,atom,deprotonation enthalpy (kJ/mol)
N#C[CH-]C(=O)CCC(=O)CN,C,1380
N#CCC(=O)[CH-]CC(=O)CN,C,1433
N#CCC(=O)C[CH-]C(=O)CN,C,1436
N#CCC(=O)CCC(=O)[CH-]N,C,1461

## N#CCC(=O)CCC(=O)OC(F)(F)F

ion formed,atom,deprotonation enthalpy (kJ/mol)
N#C[CH-]C(=O)CCC(=O)OC(F)(F)F,C,1372
N#CCC(=O)C[CH-]C(=O)OC(F)(F)F,C,1407
N#CCC(=O)[CH-]CC(=O)OC(F)(F)F,C,1427

## N#Cc1ccc(C(=O)CCC(=O)C2CC2)cc1

ion formed,atom,deprotonation enthalpy (kJ/mol)
N#Cc1ccc(C(=O)[CH-]CC(=O)C2CC2)cc1,C,1427
N#Cc1ccc(C(=O)C[CH-]C(=O)C2CC2)cc1,C,1490
N#Cc1ccc(C(=O)CCC(=O)[C-]2CC2)cc1,C,1528

## NC(=O)C(=O)CCC(=O)C(F)F

ion formed,atom,deprotonation enthalpy (kJ/mol)
NC(=O)C(=O)C[CH-]C(=O)C(F)F,C,1399
NC(=O)C(=O)[CH-]CC(=O)C(F)F,C,1423
[NH-]C(=O)C(=O)CCC(=O)C(F)F,N,1447
NC(=O)C(=O)CCC(=O)[C-](F)F,C,1466

## NC(=O)C(=O)CCC=O

ion formed,atom,deprotonation enthalpy (kJ/mol)
NC(=O)C(=O)C[CH-]C=O,C,1435
NC(=O)C(=O)[CH-]CC=O,C,1437
[NH-]C(=O)C(=O)CCC=O,N,1470

## NC(=O)CCC(=O)C(N)=O

ion formed,atom,deprotonation enthalpy (kJ/mol)
NC(=O)C[CH-]C(=O)C(N)=O,C,1408
[NH-]C(=O)C(=O)CCC(N)=O,N,1433
[NH-]C(=O)CCC(=O)C(N)=O,N,1445
NC(=O)[CH-]CC(=O)C(N)=O,C,1483

## NC(=O)CCC(=O)C1CC1

ion formed,atom,deprotonation enthalpy (kJ/mol)
NC(=O)C[CH-]C(=O)C1CC1,C,1463
[NH-]C(=O)CCC(=O)C1CC1,N,1496
NC(=O)CCC(=O)[C-]1CC1,C,1526
NC(=O)[CH-]CC(=O)C1CC1,C,1528

## NC(=O)CCC(=O)S

ion formed,atom,deprotonation enthalpy (kJ/mol)
NC(=O)CCC(=O)[S-],S,1361
NC(=O)C[CH-]C(=O)S,C,1441
NC(=O)[CH-]CC(=O)S,C,1512

## NC(=O)CCC(=O)c1ccc(C(F)(F)F)cc1

ion formed,atom,deprotonation enthalpy (kJ/mol)
NC(=O)C[CH-]C(=O)c1ccc(C(F)(F)F)cc1,C,1413
[NH-]C(=O)CCC(=O)c1ccc(C(F)(F)F)cc1,N,1459
NC(=O)[CH-]CC(=O)c1ccc(C(F)(F)F)cc1,C,1487

## NC(=O)CCC(N)=O

ion formed,atom,deprotonation enthalpy (kJ/mol)
[NH-]C(=O)CCC(N)=O,N,1451
NC(=O)[CH-]CC(N)=O,C,1506